**Enthalpies of isomers (calculated, gas phase, 298.15 K)**

C17H29N3O3S (±0.015 eV):

isomer: ΔH relative to the lowest isomer listed (eV)
- CS[C@@H]1CCCN1C#C[C@@H]([C@@H]1CCCCN1)[C@@](O)(/C=N\O)CCO: 0.285
- CS[C@@H]1CCCN1C#C[C@@H]([C@@H]1CCCCN1)[C@](O)(/C=N\O)CCO: 0.175
- CS[C@@H]1CCCN1C#C[C@@H]([C@H]1CCCCN1)[C@](O)(/C=N/O)CCO: 0.146
- CS[C@@H]1CCCN1C#C[C@H]([C@@H]1CCCCN1)[C@@](O)(/C=N\O)CCO: 0.000

C14H31NO2Si (±0.012 eV):

- CC(C)C[C@@H](C)C[Si](C)(C)[C@]1(CO)CNCOC1: 0.003
- CC(C)C[C@@H](C)C[Si](C)(C)[C@@]1(CO)CNCOC1: 0.000

C14H11F3N2O (±0.04 eV):

- C=C(Oc1ccnc(C)c1)c1ccnc(C(F)(F)F)c1: 1.707
- O=C(Nc1ccccc1)Nc1ccc(C(F)(F)F)cc1: 0.000

C8H12O3 (±0.009 eV):

- O=C(C[C@@H]1CO1)[C@H](O)C1CC1: 0.009
- O=C(C[C@@H]1CO1)[C@@H](O)C1CC1: 0.000

C4H8N4O (±0.018 eV):

- CCc1nn[nH]c1NO: 2.865
- ONCCn1cnnc1: 2.578
- CC(=O)NN1CCN=N1: 2.298
- CCCOc1nnn[nH]1: 1.840
- CC(=O)NCCN=[N+]=[N-]: 1.536
- NNc1cncn1CO: 1.531
- N#CCNC(=O)C(N)N: 0.161
- N#CCNC(=O)NCN: 0.000

C6H7NO3 (±0.009 eV):

- CC(=O)/C=N\C(=O)CC=O: 0.079
- CC(=O)/C=N/C(=O)CC=O: 0.000